**Deprotonation enthalpies (computed, isolated molecules, 298.15 K, from a machine-learned potential, ±0.03 eV)**

C#CCCC(O)O:

ion formed: atom | deprotonation enthalpy (eV)
C#CCCC([O-])O: O | 15.576
[C-]#CCCC(O)O: C | 15.914

C#CC=NC(=O)Cc1ccc(C#N)cc1:

C#CC=NC(=O)[CH-]c1ccc(C#N)cc1: C | 14.213
[C-]#CC=NC(=O)Cc1ccc(C#N)cc1: C | 15.194

CN(C)C(=O)CBr:

CN(C)C(=O)[CH-]Br: C | 15.861

CC(=O)CC(=O)c1cccc(CN)c1:

CC(=O)[CH-]C(=O)c1cccc(CN)c1: C | 14.600
[CH2-]C(=O)CC(=O)c1cccc(CN)c1: C | 15.491
CC(=O)CC(=O)c1cccc(C[NH-])c1: N | 16.535

O=C(Cc1ccccc1)c1cccc([N+](=O)[O-])c1:

O=C([CH-]c1ccccc1)c1cccc([N+](=O)[O-])c1: C | 14.602